# Conformers (calculated, gas phase, atoms numbered as in the SMILES, hydrogens last, machine-learned potential, ±0.004 eV)

## FC(F)(F)O[C@@H](c1cncnn1)[C@@]12CCC[C@H]1NCC[C@H]2Cl

conformer,shape,energy above the lowest (eV)
1,F1-C2-O5-C6 -60°; C2-O5-C6-C7 86°; O5-C6-C7-C8 41°; O5-C6-C13-C14 -34°; C6 on C13 axial; C14 on C13 equatorial; C16 on C17 equatorial; Cl22 on C21 equatorial,0.000
2,F1-C2-O5-C6 -54°; C2-O5-C6-C7 90°; O5-C6-C7-C8 24°; O5-C6-C13-C14 50°; C6 on C13 axial; C14 on C13 equatorial; C16 on C17 equatorial; Cl22 on C21 equatorial; hydrogen bond N18-H···N12 2.14 Å,0.050
3,F1-C2-O5-C6 -177°; C2-O5-C6-C7 86°; O5-C6-C7-C8 -126°; O5-C6-C13-C14 -42°; C6 on C13 axial; C14 on C13 equatorial; C16 on C17 equatorial; Cl22 on C21 equatorial,0.091
4,F1-C2-O5-C6 -57°; C2-O5-C6-C7 81°; O5-C6-C7-C8 -140°; O5-C6-C13-C14 -121°; C6 on C13 axial; C14 on C13 equatorial; C16 on C17 equatorial; Cl22 on C21 equatorial; hydrogen bond N18-H···O5 2.18 Å,0.137
5,F1-C2-O5-C6 56°; C2-O5-C6-C7 82°; O5-C6-C7-C8 32°; O5-C6-C13-C14 169°; C6 on C13 axial; C14 on C13 equatorial; C16 on C17 equatorial; Cl22 on C21 equatorial,0.146

## FC(F)(F)O[C@@H](c1cncnn1)[C@]12CCC[C@@H]1NCC[C@@H]2Cl

conformer,shape,energy above the lowest (eV)
1,F1-C2-O5-C6 -58°; C2-O5-C6-C7 92°; O5-C6-C7-C8 38°; O5-C6-C13-C14 38°; C6 on C13 axial; C14 on C13 equatorial; C16 on C17 equatorial; Cl22 on C21 equatorial,0.000
2,F1-C2-O5-C6 57°; C2-O5-C6-C7 91°; O5-C6-C7-C8 24°; O5-C6-C13-C14 -178°; C6 on C13 axial; C14 on C13 equatorial; C16 on C17 equatorial; Cl22 on C21 equatorial,0.015
3,F1-C2-O5-C6 58°; C2-O5-C6-C7 85°; O5-C6-C7-C8 -133°; O5-C6-C13-C14 -57°; C6 on C13 axial; C14 on C13 equatorial; C16 on C17 equatorial; Cl22 on C21 equatorial,0.042

## CC(C)(C)c1ccc(Sc2cscn2)cc1

conformer,shape,energy above the lowest (eV)
1,C1-C2-C5-C6 179°; C7-C8-S9-C10 86°; C8-S9-C10-C11 1°,0.000
2,C1-C2-C5-C6 60°; C7-C8-S9-C10 88°; C8-S9-C10-C11 3°,0.000
3,C1-C2-C5-C6 60°; C7-C8-S9-C10 68°; C8-S9-C10-C11 118°,0.055
4,C1-C2-C5-C6 0°; C7-C8-S9-C10 101°; C8-S9-C10-C11 -128°,0.056
5,C1-C2-C5-C6 -179°; C7-C8-S9-C10 69°; C8-S9-C10-C11 -132°,0.057

## CC(=O)[C@@](N)(C#N)CC#N

conformer,shape,energy above the lowest (eV)
1,C1-C2-C4-N5 -141°; C2-C4-N5-H14 -37°; C2-C4-C8-C9 -58°,0.000
2,C1-C2-C4-N5 -51°; C2-C4-N5-H14 68°; C2-C4-C8-C9 177°,0.001
3,C1-C2-C4-N5 166°; C2-C4-N5-H14 27°; C2-C4-C8-C9 55°,0.012
4,C1-C2-C4-N5 167°; C2-C4-N5-H14 160°; C2-C4-C8-C9 175°,0.021
5,C1-C2-C4-N5 -43°; C2-C4-N5-H14 -72°; C2-C4-C8-C9 71°,0.021

## O=C(C[C@@H]1CO1)/N=C/S

conformer,shape,energy above the lowest (eV)
1,O1-C2-C3-C4 14°; C2-C3-C4-C5 152°; O1-C2-N7-C8 -33°; N7-C8-S9-H16 -1°,0.000
2,O1-C2-C3-C4 -80°; C2-C3-C4-C5 41°; O1-C2-N7-C8 61°; N7-C8-S9-H16 2°,0.001
3,O1-C2-C3-C4 -134°; C2-C3-C4-C5 137°; O1-C2-N7-C8 40°; N7-C8-S9-H16 2°,0.007
4,O1-C2-C3-C4 1°; C2-C3-C4-C5 -94°; O1-C2-N7-C8 1°; N7-C8-S9-H16 0°,0.010
5,O1-C2-C3-C4 1°; C2-C3-C4-C5 -94°; O1-C2-N7-C8 2°; N7-C8-S9-H16 180°,0.044

## N[C@@H]1CC(=O)N(F)C1

conformer,shape,energy above the lowest (eV)
1,H9-N1-C2-C3 64°,0.000
2,H9-N1-C2-C3 179°,0.002
3,H9-N1-C2-C3 -61°,0.007
4,H9-N1-C2-C3 -62°,0.041